**Geometry, computed (gas phase, Å, at the energy minimum)**

CO/C(CCF)=N\Cc1ccc(N)cc1, C11H15FN2O:

Rotational constants (GHz): 0.985, 0.284, 0.260

30
C11H15FN2O
C 0.511 2.761 1.541
O 0.309 2.068 0.316
C -0.946 1.664 -0.021
C -2.093 2.090 0.846
C -3.407 1.554 0.329
F -4.416 1.984 1.188
N -1.151 0.951 -1.047
C 0.014 0.528 -1.828
C 0.659 -0.686 -1.212
C -0.008 -1.911 -1.202
C 0.556 -3.033 -0.613
C 1.817 -2.960 -0.016
N 2.365 -4.076 0.628
C 2.490 -1.739 -0.022
C 1.913 -0.620 -0.611
H -0.064 3.685 1.581
H 0.261 2.134 2.395
H 1.570 2.999 1.571
H -2.144 3.180 0.893
H -1.943 1.738 1.868
H -3.628 1.929 -0.667
H -3.416 0.468 0.311
H 0.751 1.328 -1.915
H -0.346 0.287 -2.826
H -0.986 -1.985 -1.660
H 0.020 -3.973 -0.613
H 2.031 -4.955 0.271
H 3.370 -4.066 0.673
H 3.467 -1.665 0.439
H 2.444 0.322 -0.600

CO/C(CCF)=N/Cc1ccc(OC)cc1, C12H16FNO2:

Rotational constants (GHz): 0.856, 0.300, 0.263

32
C12H16FNO2
C 0.665 0.673 -4.302
O 0.015 1.452 -3.300
C 0.553 1.380 -2.064
C -0.268 2.194 -1.104
C -1.553 1.467 -0.751
F -2.275 2.249 0.141
N 1.583 0.673 -1.850
C 2.110 0.588 -0.490
C 1.242 -0.255 0.410
C 0.781 0.221 1.627
C -0.064 -0.538 2.440
C -0.453 -1.805 2.021
O -1.278 -2.629 2.719
C -1.775 -2.139 3.950
C 0.013 -2.305 0.800
C 0.847 -1.538 0.010
H 0.094 0.837 -5.210
H 0.662 -0.380 -4.028
H 1.695 0.997 -4.429
H -0.520 3.143 -1.575
H 0.290 2.391 -0.193
H -1.349 0.513 -0.267
H -2.168 1.312 -1.634
H 2.237 1.578 -0.042
H 3.103 0.147 -0.567
H 1.067 1.212 1.957
H -0.411 -0.126 3.375
H -2.356 -1.227 3.805
H -2.418 -2.919 4.344
H -0.963 -1.945 4.653
H -0.298 -3.294 0.496
H 1.191 -1.926 -0.940

CO/C(CCF)=N/Cc1ccccc1, C11H14FNO:

Rotational constants (GHz): 0.922, 0.497, 0.396

28
C11H14FNO
C -2.952 -2.126 0.828
O -1.756 -1.800 1.533
C -1.217 -0.597 1.243
C 0.066 -0.417 2.006
C 1.171 -1.258 1.393
F 2.322 -1.102 2.153
N -1.778 0.175 0.410
C -1.139 1.450 0.097
C 0.072 1.280 -0.789
C -0.004 0.478 -1.930
C 1.112 0.288 -2.733
C 2.321 0.898 -2.409
C 2.403 1.705 -1.281
C 1.282 1.893 -0.477
H -3.244 -3.104 1.193
H -3.726 -1.390 1.029
H -2.766 -2.152 -0.243
H 0.371 0.626 2.008
H -0.090 -0.741 3.034
H 0.905 -2.314 1.402
H 1.397 -0.939 0.376
H -0.851 1.994 1.001
H -1.883 2.060 -0.415
H -0.940 -0.007 -2.173
H 1.041 -0.339 -3.612
H 3.191 0.743 -3.031
H 3.338 2.181 -1.021
H 1.354 2.514 0.407

CO/C(CCF)=N\Cc1ccccc1, C11H14FNO:

Rotational constants (GHz): 1.126, 0.313, 0.250

28
C11H14FNO
C 2.401 -1.681 2.691
O 1.804 -1.163 1.508
C 0.529 -0.692 1.556
C -0.221 -0.764 2.853
C -1.616 -0.200 2.717
F -2.239 -0.290 3.958
N -0.017 -0.201 0.525
C 0.777 -0.150 -0.692
C 0.034 0.522 -1.817
C 0.749 1.144 -2.840
C 0.090 1.728 -3.916
C -1.299 1.699 -3.980
C -2.019 1.085 -2.960
C -1.357 0.501 -1.886
H 2.463 -0.923 3.471
H 1.860 -2.549 3.064
H 3.403 -1.980 2.403
H 0.313 -0.209 3.626
H -0.283 -1.799 3.196
H -2.207 -0.764 2.000
H -1.597 0.844 2.419
H 1.720 0.373 -0.512
H 1.049 -1.167 -0.995
H 1.830 1.174 -2.791
H 0.659 2.209 -4.699
H -1.815 2.155 -4.812
H -3.099 1.062 -3.000
H -1.914 0.035 -1.086

CO/C(CCF)=N/Cc1ccncc1, C10H13FN2O:

Rotational constants (GHz): 1.087, 0.409, 0.336

27
C10H13FN2O
C 1.902 -0.429 2.948
O 2.198 0.007 1.622
C 1.132 0.355 0.872
C 1.598 0.848 -0.471
C 2.136 2.261 -0.401
F 1.106 3.134 -0.072
N -0.043 0.251 1.330
C -1.152 0.675 0.485
C -1.582 -0.390 -0.492
C -1.521 -1.745 -0.177
C -1.956 -2.675 -1.113
N -2.431 -2.357 -2.321
C -2.483 -1.057 -2.615
C -2.077 -0.050 -1.747
H 2.864 -0.616 3.412
H 1.303 -1.336 2.925
H 1.352 0.338 3.487
H 0.796 0.794 -1.204
H 2.405 0.196 -0.804
H 2.532 2.572 -1.366
H 2.905 2.354 0.362
H -1.991 0.894 1.147
H -0.931 1.597 -0.056
H -1.137 -2.069 0.779
H -1.918 -3.733 -0.883
H -2.865 -0.805 -3.596
H -2.143 0.986 -2.053

CO/C(CCF)=N\Cc1ccncc1, C10H13FN2O:

Rotational constants (GHz): 1.177, 0.354, 0.315

27
C10H13FN2O
C 2.022 1.995 0.056
O 1.008 1.161 -0.493
C -0.271 1.287 -0.054
C -0.575 2.307 1.000
C -2.051 2.350 1.323
F -2.250 3.328 2.292
N -1.195 0.555 -0.522
C -0.819 -0.431 -1.534
C -0.168 -1.638 -0.910
C -0.834 -2.389 0.055
C -0.197 -3.490 0.612
N 1.036 -3.887 0.278
C 1.665 -3.161 -0.648
C 1.114 -2.042 -1.261
H 2.116 1.853 1.130
H 2.943 1.688 -0.428
H 1.834 3.045 -0.163
H -0.253 3.297 0.673
H -0.016 2.079 1.910
H -2.402 1.402 1.719
H -2.643 2.612 0.450
H -1.735 -0.738 -2.037
H -0.147 -0.003 -2.280
H -1.830 -2.117 0.374
H -0.698 -4.086 1.364
H 2.663 -3.489 -0.909
H 1.683 -1.488 -1.995